A relaxed molecule, calculated positions (Å). Atoms in the order of the SMILES, hydrogens last

20
C8H10OS
C -0.61 2.07 4.62
C -0.02 1.48 3.74
C 0.68 0.79 2.68
S -0.08 1.21 1.08
C 0.98 0.24 0.05
O 1.89 -0.43 0.48
C 0.63 0.31 -1.42
C 0.17 -1.04 -1.91
C -1.27 -1.44 -1.71
C -0.76 -1.12 -3.09
H -1.12 2.58 5.39
H 0.63 -0.29 2.81
H 1.73 1.08 2.64
H 1.52 0.63 -1.96
H -0.15 1.05 -1.59
H 0.90 -1.83 -1.81
H -1.92 -0.71 -1.23
H -1.49 -2.47 -1.47
H -0.63 -1.93 -3.78
H -1.07 -0.18 -3.53

SMILES: C#CCSC(=O)CC1CC1